# Electron affinities of radicals, calculated (gas phase, 298.15 K, from a machine-learned potential, ±0.02 eV)

radical: anion; electron affinity (eV)
- O=C([N]CS)OCS: O=C([N-]CS)OCS; 3.316
- O=C(NC[S])OCS: O=C(NC[S-])OCS; 2.644
- O=C(NCS)OC[S]: O=C(NCS)OC[S-]; 2.710
- O=C[CH]NC(=O)OCO: O=C[CH-]NC(=O)OCO; 2.013
- O=CC[N]C(=O)OCO: O=CC[N-]C(=O)OCO; 3.422
- O=C[CH]NC(=O)OCS: O=C[CH-]NC(=O)OCS; 1.982
- O=CC[N]C(=O)OCS: O=CC[N-]C(=O)OCS; 3.421
- O=CCNC(=O)OC[S]: O=CCNC(=O)OC[S-]; 2.449
- O=C[CH]OC(=O)NCF: O=C[CH-]OC(=O)NCF; 2.541
- O=CCOC(=O)[N]CF: O=CCOC(=O)[N-]CF; 3.418